Heats of reaction (computed, gas phase, 298.15 K, ±2 kJ/mol)

| reaction | type | ΔH (kJ/mol) |
| --- | --- | --- |
| O=C(OCF)C(O)O + C → CC(=O)OCF + OCO | exchange of groups with methane | 6 |
| O=C(OCF)C(O)O + ClCl → O=C(OC(F)Cl)C(O)O + Cl | chlorination of a saturated carbon | -116 |